Computed positions (Å), displacements from the relaxed shape (Å), forces (eV/Å, ±0.009) and work on the way back, half of force times distance (eV), distorted molecules. Atoms in the order of the SMILES, hydrogens last

**C#CCC[C@H](Cl)Br**

atom x y z dx dy dz Fx Fy Fz work
C1 0.868 2.253 -1.209 0.137 0.039 -0.056 -0.760 2.326 -0.180 0.002
C2 0.744 1.101 -0.910 -0.102 0.064 0.015 1.764 -3.004 -0.472 0.190
C3 1.078 -0.379 -0.817 0.151 0.012 -0.195 -6.735 8.388 19.163 2.327
C4 -0.526 -0.903 -0.098 -0.122 0.041 0.008 3.295 -1.348 -5.389 0.250
C5 -0.845 -0.278 1.104 0.014 -0.020 -0.060 -1.351 4.630 2.455 0.129
Cl6 0.188 -0.556 2.485 -0.078 0.000 -0.016 0.998 -0.256 0.141 0.040
Br7 -2.568 -0.808 1.612 0.070 0.055 -0.032 -1.971 -0.719 0.470 0.096
H8 0.692 3.299 -1.378 0.049 0.048 -0.014 0.259 -0.401 0.032 0.004
H9 1.726 -0.462 0.161 0.014 0.100 0.047 -0.660 -0.423 -2.628 0.088
H10 1.228 -0.699 -1.593 0.022 0.237 -0.069 3.288 -6.790 -14.318 0.274
H11 -1.311 -0.964 -0.884 -0.131 -0.171 -0.027 0.454 1.166 0.514 0.136
H12 -0.442 -1.917 0.096 -0.126 0.097 0.014 0.717 -2.233 0.505 0.150
H13 -0.999 0.846 1.069 -0.065 0.030 0.022 0.701 -1.335 -0.292 0.046

Sum of the work: 3.732 eV. Energy above the relaxed shape: 3.527 eV

**C=C[C@H](C)S/C=C\C(F)(F)F**

atom x y z dx dy dz Fx Fy Fz work
C1 0.874 -0.072 -2.719 0.070 0.053 -0.022 -1.225 0.073 0.755 0.049
C2 1.371 0.237 -1.515 0.068 0.024 -0.007 -3.566 1.852 -0.699 0.097
C3 0.697 1.219 -0.537 0.033 0.018 0.054 -1.467 -0.514 -3.449 0.122
C4 1.682 2.326 -0.224 0.062 0.002 -0.015 -2.756 1.462 0.773 0.090
S5 0.245 0.372 0.949 0.082 -0.046 -0.034 -0.067 -0.134 2.077 0.035
C6 -0.942 -0.795 0.458 0.010 -0.021 0.077 1.424 1.947 -4.516 0.187
C7 -1.712 -1.656 1.064 0.005 -0.029 -0.007 0.559 1.098 -0.457 0.013
C8 -1.711 -1.661 2.466 0.083 0.087 -0.084 -3.230 -4.006 4.629 0.503
F9 -3.015 -1.607 2.999 0.026 -0.084 0.005 0.576 1.592 -0.925 0.062
F10 -0.960 -0.867 3.161 0.028 0.030 -0.029 0.460 1.019 -0.313 -0.026
F11 -1.457 -2.931 2.934 0.010 0.054 -0.020 1.361 -0.235 -0.488 -0.005
H12 1.374 -0.820 -3.273 0.072 0.019 0.062 0.395 -0.549 -0.732 0.014
H13 -0.152 0.202 -3.065 -0.037 -0.115 -0.002 1.182 0.260 0.260 0.037
H14 2.165 -0.272 -1.140 -0.057 -0.034 0.011 2.587 -1.143 0.910 0.049
H15 -0.290 1.613 -1.044 -0.058 -0.002 0.012 1.895 -0.519 0.896 0.049
H16 2.471 1.853 0.293 -0.041 -0.066 0.024 1.358 0.085 0.326 0.027
H17 1.916 2.893 -1.139 -0.010 0.027 -0.037 0.303 -0.498 0.498 0.017
H18 1.118 3.024 0.479 -0.028 0.002 -0.002 1.106 -0.610 -0.697 0.015
H19 -0.975 -0.729 -0.680 0.024 0.094 0.019 -0.134 -0.502 1.463 0.011
H20 -2.313 -2.328 0.529 0.040 -0.010 -0.010 -0.762 -0.678 -0.311 0.010

Sum of the work: 1.356 eV. Energy above the relaxed shape: 1.361 eV